**Calculated geometry and vibrations (isolated molecules, Å, at the energy minimum)**

N#C[C@@]1(OC(F)(F)F)CC[C@@H](C(=O)O)C1, C8H8F3NO3

23
N#C[C@@]1(OC(F)(F)F)CC[C@@H](C(=O)O)C1
F -2.4506 0.6010 2.9915
N -3.3711 -0.5549 -1.5020
C -1.8585 0.8685 1.8443
H 1.8850 -1.7359 -0.1190
H -0.2234 -1.8513 -1.3144
C 1.0633 -1.1564 0.2960
C 1.1605 0.3566 -0.0699
H -0.5431 1.7410 -0.3137
H 1.0890 -1.2699 1.3765
O -1.4547 -0.2973 1.3037
F -2.7043 1.5385 1.0660
O 2.0640 0.5598 -2.3013
C 2.2307 0.5603 -1.1096
C -1.1545 -0.3622 -0.1082
C -0.2242 0.7444 -0.6023
C -2.4086 -0.4537 -0.8704
O 3.4449 0.6936 -0.5427
H 4.0801 0.7710 -1.2662
C -0.2888 -1.6097 -0.2539
H -0.2167 0.6943 -1.6912
H 1.4298 0.9318 0.8117
H -0.7200 -2.4558 0.2752
F -0.8287 1.6863 2.0997

Harmonic vibrations (cm^-1): 30, 38, 56, 77, 110, 136, 172, 188, 223, 269, 333, 358, 392, 408, 462, 519, 539, 557, 596, 612, 628, 648, 656, 708, 760, 786, 819, 852, 896, 961, 976, 998, 1048, 1060, 1082, 1138, 1156, 1182, 1202, 1210, 1246, 1256, 1277, 1298, 1314, 1319, 1328, 1354, 1373, 1434, 1484, 1503, 1512, 1814, 2296, 3076, 3083, 3086, 3118, 3134, 3146, 3158, 3767
Zero-point energy: 103.2 kcal/mol
Entropy at 298.15 K (vibrations below 60 cm^-1 counted as 60): 489.5 J/(mol K)
Rotational constants (GHz): 0.969, 0.414, 0.350

N#C[C@@]1(OC(F)(F)F)CC[C@H](C(=O)O)C1, C8H8F3NO3

23
N#C[C@@]1(OC(F)(F)F)CC[C@H](C(=O)O)C1
F 2.5449 1.0016 -3.3339
O -1.3150 -0.0928 3.5436
N 0.0795 -2.7538 -1.6281
C -0.7596 0.4818 -0.7255
C 0.3094 -1.6680 -1.3050
O 0.1988 1.3782 2.7939
C -0.4140 0.3532 2.6474
H -1.9753 -1.0964 0.1135
H 1.4198 0.5811 0.9308
H -0.5076 1.5148 -0.4878
H -1.3454 0.5618 4.2532
C 1.3840 0.7893 -2.7479
C -0.3414 -0.5577 1.4500
F 0.7202 1.9479 -2.7124
H 1.6937 -1.1684 0.8603
O 1.6293 0.3041 -1.5134
H -1.3263 0.4564 -1.6526
C -1.4766 -0.1876 0.4444
F 0.6664 -0.0453 -3.4984
C 0.9711 -0.3780 0.6774
H -0.4779 -1.5787 1.7964
C 0.5530 -0.3022 -0.7923
H -2.2309 0.4588 0.8866

Harmonic vibrations (cm^-1): 22, 38, 41, 96, 112, 134, 157, 197, 242, 266, 299, 335, 381, 419, 446, 502, 550, 571, 605, 619, 636, 656, 688, 723, 748, 772, 807, 863, 896, 956, 961, 1004, 1038, 1063, 1099, 1138, 1159, 1181, 1206, 1210, 1246, 1260, 1275, 1302, 1313, 1317, 1335, 1356, 1366, 1433, 1490, 1505, 1514, 1814, 2289, 3077, 3081, 3086, 3112, 3131, 3146, 3151, 3767
Zero-point energy: 103.2 kcal/mol
Entropy at 298.15 K (vibrations below 60 cm^-1 counted as 60): 488.9 J/(mol K)
Rotational constants (GHz): 1.193, 0.350, 0.311

N#CC1(OC(F)(F)F)CCC1, C6H6F3NO

17
N#CC1(OC(F)(F)F)CCC1
C 0.4583 1.6225 1.1187
C -0.3233 -2.2174 -0.8342
C -0.1156 0.5821 -1.5484
F -0.8100 -3.3498 -0.3627
F 1.0071 -2.2424 -0.7206
H -1.4008 0.5474 1.5613
C -0.9416 1.0905 0.7384
O -0.8788 -1.2069 -0.1313
C -0.2466 0.0684 -0.1778
H 0.7617 2.4463 0.4775
H 1.0771 -0.4567 1.4386
F -0.6055 -2.1489 -2.1308
N 0.0225 1.0550 -2.5942
H 1.9878 0.2770 0.0925
H -1.6603 1.7606 0.2778
H 0.6181 1.8930 2.1568
C 1.0501 0.2793 0.6383

Harmonic vibrations (cm^-1): 28, 91, 124, 143, 185, 208, 324, 335, 390, 457, 511, 549, 566, 638, 679, 700, 740, 805, 868, 900, 938, 943, 1009, 1069, 1092, 1171, 1196, 1211, 1224, 1250, 1262, 1283, 1294, 1307, 1314, 1476, 1493, 1515, 2289, 3090, 3093, 3094, 3153, 3163, 3169
Zero-point energy: 74.8 kcal/mol
Entropy at 298.15 K (vibrations below 60 cm^-1 counted as 60): 410.2 J/(mol K)
Rotational constants (GHz): 1.869, 0.884, 0.746

N#C[C@@]1(OC(F)(F)F)CCCCC[C@@H]1CNc1ccsc1, C14H17F3N2OS

38
N#C[C@@]1(OC(F)(F)F)CCCCC[C@@H]1CNc1ccsc1
H -0.8103 -1.9988 -1.2449
H 1.9074 1.3882 0.1827
C -0.4338 0.8011 1.2336
F -0.9759 2.3121 3.4998
N -0.5466 3.1434 0.0380
H -3.6657 -0.1336 0.4818
C 1.8317 0.3006 0.2352
F 0.9928 2.8905 2.8750
C 0.1736 -1.6054 0.6068
H 0.0388 -1.7551 1.6809
H -0.9007 -3.3268 -0.1076
C 0.2661 1.8615 3.3071
S 1.4070 -0.3614 -4.6372
H -0.0564 0.0635 -0.7070
O 0.3219 0.8086 2.4722
C 0.3542 -0.1187 0.2896
C 2.0519 -0.9928 -3.1800
C -1.8677 0.3332 1.5244
C 1.4672 1.1763 -2.5961
C -0.9653 -2.2401 -0.1891
N 2.5585 -0.2674 -0.8884
C -0.4743 2.1393 0.6065
H 1.0989 -2.1220 0.3444
C 1.0803 1.1456 -3.9044
H -1.7964 -0.3895 2.3381
H -2.3377 0.2024 -0.5943
H -2.6013 -2.2547 1.2024
H -3.0829 -2.2281 -0.4789
F 0.7570 1.4733 4.4717
H 2.8222 -1.2278 -0.7371
H 1.3515 2.0451 -1.9657
H 0.6286 1.9402 -4.4731
H 2.4209 -2.0042 -3.1377
H 2.3405 -0.0054 1.1471
C -2.3670 -1.8099 0.2306
C 2.0380 -0.0637 -2.1712
H -2.4288 1.1835 1.9051
C -2.5983 -0.3029 0.3395

Harmonic vibrations (cm^-1): 20, 30, 35, 45, 59, 88, 99, 121, 126, 161, 182, 206, 220, 256, 272, 303, 330, 346, 356, 375, 405, 439, 460, 467, 479, 507, 516, 549, 558, 597, 629, 632, 640, 656, 674, 697, 720, 746, 774, 797, 831, 851, 856, 864, 881, 895, 907, 924, 946, 962, 996, 1027, 1049, 1068, 1082, 1104, 1114, 1118, 1134, 1154, 1170, 1210, 1213, 1223, 1233, 1249, 1263, 1269, 1296, 1304, 1317, 1324, 1345, 1362, 1383, 1390, 1394, 1399, 1408, 1415, 1426, 1452, 1489, 1491, 1497, 1500, 1506, 1510, 1511, 1609, 2285, 3018, 3021, 3032, 3036, 3049, 3055, 3061, 3070, 3074, 3079, 3087, 3117, 3122, 3215, 3240, 3256, 3588
Zero-point energy: 188.6 kcal/mol
Entropy at 298.15 K (vibrations below 60 cm^-1 counted as 60): 603.3 J/(mol K)
Rotational constants (GHz): 0.474, 0.175, 0.157

N#C[C@@]1(OC(F)(F)F)CCCCC[C@H]1CNc1ccsc1, C14H17F3N2OS

38
N#C[C@@]1(OC(F)(F)F)CCCCC[C@H]1CNc1ccsc1
N 3.3585 -0.0907 -1.7098
H -4.6028 3.7044 1.7283
F -0.6091 -0.1163 -4.2492
H 2.4303 -2.4601 0.4529
C -2.4614 3.3133 1.4610
O -0.0239 -0.2841 -2.1855
C -0.0535 -0.9295 -3.3675
H 1.1398 -2.7183 -1.7594
H -0.3344 -2.4261 -0.8506
H -2.1502 1.0613 -1.0234
N -0.2874 2.4230 0.7027
C 1.3530 -0.0159 1.2971
C 0.9404 -1.1059 2.2801
C 0.8645 -0.7036 -1.1157
C -1.6795 2.4819 0.6011
H 1.3632 0.9307 1.8370
C 0.4435 0.1759 0.0786
H -0.5794 -0.1206 0.3248
F -0.7920 -2.0425 -3.3255
C 1.3888 -2.7809 0.3745
S -4.1311 2.0727 -0.0181
F 1.1534 -1.2763 -3.8079
H -0.0085 1.8143 -1.2948
C -3.7983 3.1952 1.2259
H 1.7555 -1.2277 2.9957
H -2.0365 3.9568 2.2168
H 0.7916 -3.2429 2.3900
H 1.4579 2.0260 -0.3398
C 0.4287 1.6661 -0.3061
H 0.0778 -0.7606 2.8527
H 0.1211 3.3208 0.9014
C 2.2568 -0.3603 -1.4867
H 2.3772 -0.1827 0.9565
C 0.6112 -2.4623 1.6506
C -2.4613 1.7532 -0.2596
H -0.4550 -2.5139 1.4163
H 1.4163 -3.8623 0.2392
C 0.7349 -2.2122 -0.8837

Harmonic vibrations (cm^-1): 20, 31, 51, 60, 72, 86, 90, 123, 126, 153, 173, 200, 218, 256, 269, 303, 314, 341, 357, 368, 410, 421, 454, 467, 480, 504, 526, 545, 550, 602, 606, 632, 646, 672, 674, 696, 723, 730, 771, 774, 815, 852, 857, 885, 889, 892, 913, 935, 949, 966, 985, 1040, 1062, 1075, 1082, 1098, 1098, 1123, 1140, 1163, 1176, 1208, 1212, 1232, 1240, 1252, 1263, 1268, 1292, 1293, 1321, 1338, 1349, 1355, 1379, 1392, 1396, 1402, 1412, 1415, 1422, 1464, 1490, 1490, 1497, 1509, 1513, 1515, 1518, 1607, 2287, 3029, 3036, 3041, 3043, 3045, 3054, 3056, 3071, 3086, 3088, 3096, 3097, 3112, 3210, 3250, 3255, 3604
Zero-point energy: 188.7 kcal/mol
Entropy at 298.15 K (vibrations below 60 cm^-1 counted as 60): 605.0 J/(mol K)
Rotational constants (GHz): 0.366, 0.200, 0.161

N#C[C@@]1(OC(F)(F)F)CCNCC[C@H]1Nc1ccccc1, C14H16F3N3O

37
N#C[C@@]1(OC(F)(F)F)CCNCC[C@H]1Nc1ccccc1
H 0.0568 -3.3778 1.5573
C -1.0610 1.6775 -0.6957
H 1.6105 -1.3330 -1.3975
F 3.7726 -0.7827 2.3116
H -1.5402 -0.1775 -0.0533
C -0.7275 -2.6139 1.5030
C 0.4871 -0.1029 -0.0276
H -2.9013 0.9328 -1.5096
C -2.4956 2.9305 -2.1881
C 3.2399 -1.1740 1.1590
C -0.0938 -2.5137 -0.8452
C 1.2773 0.5661 2.1868
F 3.3804 -0.1647 0.2948
C -0.1865 2.7670 -0.6507
C 0.5667 -1.1623 -1.1329
C -1.6149 4.0051 -2.1570
H 0.1449 -1.5488 3.1419
H 0.2246 4.7474 -1.3358
N 1.5427 1.5168 2.7884
H -1.8638 -3.1476 -0.0820
C -0.4612 3.9133 -1.3846
C -0.2303 -1.3268 2.1423
H 0.6656 -3.2219 -0.4964
O 1.9621 -1.5766 1.2930
H -0.4972 -2.9087 -1.7765
F 3.9375 -2.2058 0.7120
N -1.1882 -2.4278 0.1273
H -1.5684 -2.9640 2.1011
N -0.8221 0.5249 0.0717
H -1.0471 -0.6149 2.2389
C 0.8892 -0.6112 1.3845
H 1.1975 0.6762 -0.2934
H -3.3977 2.9850 -2.7813
H 0.0976 -0.6937 -2.0002
H -1.8259 4.9025 -2.7200
C -2.2186 1.7726 -1.4712
H 0.6882 2.7326 -0.0148

Harmonic vibrations (cm^-1): 25, 36, 50, 52, 68, 102, 117, 128, 145, 161, 195, 218, 233, 254, 300, 356, 392, 400, 409, 416, 426, 436, 478, 514, 538, 547, 561, 568, 618, 626, 630, 665, 706, 713, 756, 779, 790, 804, 831, 838, 856, 887, 893, 905, 930, 956, 978, 996, 1013, 1017, 1038, 1050, 1074, 1085, 1097, 1103, 1133, 1164, 1171, 1191, 1199, 1202, 1218, 1251, 1274, 1285, 1287, 1298, 1300, 1318, 1326, 1356, 1361, 1376, 1386, 1394, 1425, 1438, 1473, 1477, 1485, 1491, 1505, 1515, 1533, 1541, 1640, 1654, 2289, 2994, 2998, 3046, 3067, 3085, 3090, 3098, 3114, 3132, 3166, 3178, 3188, 3196, 3210, 3519, 3556
Zero-point energy: 184.9 kcal/mol
Entropy at 298.15 K (vibrations below 60 cm^-1 counted as 60): 581.5 J/(mol K)
Rotational constants (GHz): 0.500, 0.215, 0.183